Electron affinities of radicals (calculated, gas phase, 298.15 K, machine-learned potential, ±0.02 eV)

radical: anion; electron affinity (eV)
- [O]CCCc1cccs1: [O-]CCCc1cccs1; 2.090